Calculated reaction thermochemistry (gas phase, 298.15 K, machine-learned potential, ±0.03 eV)

| reaction | type | reaction enthalpy (eV) |
| --- | --- | --- |
| COC(=O)C1CCN(C(N)=O)C1 = COC(=O)C1CCN(C#N)C1 + water, O | reverse of the addition of water to the C≡N bond | 1.393 |
| COC(=O)c1cc(SCCl)n[nH]1 + hydrogen chloride, Cl = COC(=O)c1cc(SC)n[nH]1 + chlorine, ClCl | reverse of the chlorination of a saturated carbon | 1.123 |
| CCCCC(F)(F)F + fluoroform, FC(F)F = FC(F)(F)CCCC(F)(F)F + methane, C | reverse of the exchange of groups with methane | -0.389 |
| methanol, CO + O=C(O)c1ccc2nc(C(=O)O)[nH]c2c1 = COC(=O)c1ccc2nc(C(=O)O)[nH]c2c1 + water, O | reverse of the hydrolysis of the C(=O)-O bond | -0.222 |
| hydrogen cyanide, C#N + COc1ncc(C)cn1 = COc1ncc(C#N)cn1 + methane, C | reverse of the exchange of groups with methane | -0.317 |
| CNC(=O)C(Cl)OO + hydrogen chloride, Cl = CNC(=O)COO + chlorine, ClCl | reverse of the chlorination of a saturated carbon | 1.281 |
| C#CC=C=CC1(Cl)CO1 + hydrogen chloride, Cl = C#CC=C=CC1CO1 + chlorine, ClCl | reverse of the chlorination of a saturated carbon | 1.262 |
| O=[N+]([O-])c1cc(C#CCCl)no1 + hydrogen chloride, Cl = CC#Cc1cc([N+](=O)[O-])on1 + chlorine, ClCl | reverse of the chlorination of a saturated carbon | 0.971 |